**Geometry and vibrations, computed (gas phase, Å, at the energy minimum)**

**CC(C)(C)[C@@H](CO)OP(=O)(O)O, C6H15O5P**

Frequencies (harmonic, cm-1): 48, 67, 98, 141, 166, 186, 211, 231, 234, 252, 268, 276, 312, 339, 346, 375, 385, 410, 449, 481, 491, 525, 536, 552, 629, 799, 820, 901, 951, 956, 962, 966, 972, 984, 1016, 1028, 1060, 1073, 1099, 1124, 1137, 1214, 1261, 1274, 1304, 1329, 1346, 1390, 1404, 1406, 1415, 1434, 1448, 1488, 1494, 1497, 1509, 1514, 1518, 1530, 3030, 3034, 3038, 3042, 3058, 3104, 3107, 3109, 3116, 3124, 3129, 3131, 3699, 3746, 3860
Zero-point energy: 141.5 kcal/mol
Entropy at 298.15 K (vibrations below 60 cm^-1 counted as 60): 486.8 J/(mol K)
Rotational constants (GHz): 1.316, 0.587, 0.500

27
C6H15O5P
C 0.393 -1.214 -1.827
C 0.264 -1.242 -0.304
C 1.653 -1.368 0.319
C -0.596 -2.442 0.095
C -0.438 0.047 0.139
C -0.675 0.179 1.635
O -1.240 1.442 1.972
O 0.364 1.163 -0.299
P -0.311 2.580 -0.510
O -1.754 2.510 -0.704
O 0.215 3.467 0.685
O 0.468 3.204 -1.722
H 1.017 -0.384 -2.153
H 0.844 -2.143 -2.177
H -0.585 -1.112 -2.299
H 1.605 -1.485 1.402
H 2.262 -0.494 0.092
H 2.156 -2.248 -0.083
H -0.636 -2.579 1.175
H -0.175 -3.350 -0.336
H -1.617 -2.338 -0.278
H -1.400 0.112 -0.378
H 0.266 0.123 2.176
H -1.325 -0.628 1.975
H -1.989 1.610 1.385
H -0.118 3.083 1.511
H 1.349 3.509 -1.492

**CC(C)(C)[C@@H](O)COP(=O)(O)O, C6H15O5P**

Frequencies (harmonic, cm-1): 40, 56, 110, 124, 178, 181, 222, 228, 248, 261, 276, 300, 317, 342, 361, 381, 388, 438, 459, 470, 502, 536, 556, 563, 636, 784, 813, 881, 925, 950, 954, 961, 968, 976, 1022, 1026, 1050, 1082, 1095, 1139, 1147, 1230, 1260, 1282, 1298, 1327, 1348, 1358, 1403, 1407, 1426, 1433, 1451, 1488, 1492, 1497, 1505, 1514, 1520, 1529, 3027, 3032, 3036, 3047, 3079, 3101, 3104, 3108, 3111, 3116, 3132, 3154, 3694, 3716, 3861
Zero-point energy: 141.6 kcal/mol
Entropy at 298.15 K (vibrations below 60 cm^-1 counted as 60): 484.6 J/(mol K)
Rotational constants (GHz): 1.873, 0.443, 0.428

27
C6H15O5P
C -1.845 -1.545 -0.815
C -1.235 -0.143 -0.845
C -1.242 0.366 -2.286
C -2.063 0.800 0.026
C 0.229 -0.206 -0.374
O 0.872 1.067 -0.466
C 0.402 -0.775 1.026
O 1.790 -0.834 1.387
P 2.523 0.504 1.816
O 1.603 1.537 2.276
O 3.569 0.049 2.892
O 3.462 0.868 0.600
H -1.218 -2.258 -1.354
H -2.822 -1.531 -1.297
H -1.986 -1.912 0.201
H -0.682 -0.306 -2.938
H -2.266 0.421 -2.656
H -0.795 1.356 -2.352
H -3.074 0.875 -0.375
H -2.142 0.449 1.054
H -1.641 1.806 0.036
H 0.779 -0.846 -1.069
H 0.647 1.585 0.319
H -0.126 -0.172 1.764
H 0.046 -1.799 1.071
H 4.318 -0.424 2.522
H 2.897 1.066 -0.163

**CN(C)[C@@H](CO)OP(=O)(O)O, C4H12NO5P**

Frequencies (harmonic, cm-1): 64, 65, 102, 141, 166, 172, 201, 212, 235, 238, 296, 341, 366, 379, 408, 447, 475, 490, 523, 544, 581, 623, 798, 889, 908, 956, 969, 1026, 1030, 1059, 1074, 1092, 1123, 1135, 1147, 1194, 1214, 1272, 1323, 1343, 1354, 1389, 1435, 1445, 1464, 1484, 1494, 1508, 1510, 1515, 1529, 2998, 3005, 3058, 3081, 3092, 3102, 3132, 3135, 3150, 3707, 3751, 3863
Zero-point energy: 117.0 kcal/mol
Entropy at 298.15 K (vibrations below 60 cm^-1 counted as 60): 465.3 J/(mol K)
Rotational constants (GHz): 1.443, 0.737, 0.606

23
C4H12NO5P
C -2.120 -0.184 -1.251
N -0.848 -0.871 -1.079
C -0.001 -0.688 -2.250
C -0.240 -0.563 0.161
C 0.930 -1.470 0.502
O 1.538 -1.101 1.733
O 0.228 0.829 0.180
P 0.410 1.562 1.569
O -0.355 0.946 2.645
O 1.972 1.681 1.775
O 0.027 3.059 1.285
H -2.627 -0.589 -2.124
H -2.747 -0.352 -0.378
H -1.994 0.896 -1.389
H 0.270 0.362 -2.407
H -0.546 -1.039 -3.123
H 0.908 -1.277 -2.168
H -0.995 -0.641 0.945
H 1.714 -1.393 -0.247
H 0.568 -2.499 0.532
H 0.849 -1.006 2.402
H 2.335 0.784 1.842
H 0.723 3.552 0.844

**COC(=O)[C@@H](O)COP(=O)(O)O, C4H9O7P**

Frequencies (harmonic, cm-1): 68, 74, 90, 115, 146, 173, 188, 196, 226, 262, 289, 324, 335, 345, 354, 408, 457, 478, 520, 553, 565, 659, 763, 814, 856, 936, 977, 989, 1058, 1068, 1084, 1116, 1133, 1150, 1189, 1226, 1272, 1279, 1307, 1338, 1357, 1413, 1433, 1482, 1497, 1505, 1510, 1778, 3074, 3074, 3113, 3149, 3168, 3192, 3695, 3813, 3866
Zero-point energy: 97.9 kcal/mol
Entropy at 298.15 K (vibrations below 60 cm^-1 counted as 60): 474.2 J/(mol K)
Rotational constants (GHz): 1.324, 0.647, 0.537

21
C4H9O7P
C 1.755 0.462 2.070
O 0.355 0.170 1.897
C 0.086 -0.770 1.002
O 0.924 -1.454 0.458
C -1.395 -0.833 0.686
O -2.208 -0.478 1.777
C -1.704 0.095 -0.493
O -1.000 -0.305 -1.668
P 0.410 0.330 -2.019
O 0.827 1.346 -1.055
O 0.273 0.835 -3.504
O 1.333 -0.912 -2.244
H 2.277 -0.425 2.416
H 2.160 0.799 1.120
H 1.794 1.250 2.813
H -1.628 -1.859 0.410
H -1.778 0.249 2.238
H -2.765 0.017 -0.712
H -1.452 1.121 -0.227
H 0.346 1.792 -3.541
H 1.390 -1.429 -1.425